Bond dissociation enthalpy by substituent (calculated, gas phase, 298.15 K, from a machine-learned potential, ±2 kJ/mol)

substituent: molecule; product; bond dissociation enthalpy (kJ/mol)
chloro: CC(=O)Oc1cncc(Cl)c1; CC(=O)Oc1cn[c]c(Cl)c1 + [H]; 457
methylthio: CSc1cncc(OC(C)=O)c1; CSc1[c]ncc(OC(C)=O)c1 + [H]; 448
tert-butyl: CC(=O)Oc1cncc(C(C)(C)C)c1; CC(=O)Oc1cn[c]c(C(C)(C)C)c1 + [H]; 444
dimethylamino: CC(=O)Oc1cncc(N(C)C)c1; CC(=O)Oc1cn[c]c(N(C)C)c1 + [H]; 439
amino: CC(=O)Oc1cncc(N)c1; CC(=O)Oc1cn[c]c(N)c1 + [H]; 448
formyl: CC(=O)Oc1cncc(C=O)c1; CC(=O)Oc1cn[c]c(C=O)c1 + [H]; 453
phenyl: CC(=O)Oc1cncc(-c2ccccc2)c1; CC(=O)Oc1cn[c]c(-c2ccccc2)c1 + [H]; 450
methoxy: COc1cncc(OC(C)=O)c1; COc1[c]ncc(OC(C)=O)c1 + [H]; 447
acetyl: CC(=O)Oc1cncc(C(C)=O)c1; CC(=O)Oc1cn[c]c(C(C)=O)c1 + [H]; 448
fluoro: CC(=O)Oc1cncc(F)c1; CC(=O)Oc1cn[c]c(F)c1 + [H]; 456
hydroxy: CC(=O)Oc1cncc(O)c1; CC(=O)Oc1cn[c]c(O)c1 + [H]; 447
acetamido: CC(=O)Nc1cncc(OC(C)=O)c1; CC(=O)Nc1[c]ncc(OC(C)=O)c1 + [H]; 446
aminomethyl: CC(=O)Oc1cncc(CN)c1; CC(=O)Oc1cn[c]c(CN)c1 + [H]; 450
carboxy: CC(=O)Oc1cncc(C(=O)O)c1; CC(=O)Oc1cn[c]c(C(=O)O)c1 + [H]; 457
cyclopropyl: CC(=O)Oc1cncc(C2CC2)c1; CC(=O)Oc1cn[c]c(C2CC2)c1 + [H]; 448
methoxycarbonyl: COC(=O)c1cncc(OC(C)=O)c1; COC(=O)c1[c]ncc(OC(C)=O)c1 + [H]; 456
benzyl: CC(=O)Oc1cncc(Cc2ccccc2)c1; CC(=O)Oc1cn[c]c(Cc2ccccc2)c1 + [H]; 450
mercapto: CC(=O)Oc1cncc(S)c1; CC(=O)Oc1cn[c]c(S)c1 + [H]; 452
trifluoromethyl: CC(=O)Oc1cncc(C(F)(F)F)c1; CC(=O)Oc1cn[c]c(C(F)(F)F)c1 + [H]; 456
acetoxy: CC(=O)Oc1cncc(OC(C)=O)c1; CC(=O)Oc1[c]ncc(OC(C)=O)c1 + [H]; 455
ethynyl: C#Cc1cncc(OC(C)=O)c1; C#Cc1[c]ncc(OC(C)=O)c1 + [H]; 455
cyano: CC(=O)Oc1cncc(C#N)c1; CC(=O)Oc1cn[c]c(C#N)c1 + [H]; 458
carbamoyl: CC(=O)Oc1cncc(C(N)=O)c1; CC(=O)Oc1cn[c]c(C(N)=O)c1 + [H]; 442
methylsulfonyl: CC(=O)Oc1cncc(S(C)(=O)=O)c1; CC(=O)Oc1cn[c]c(S(C)(=O)=O)c1 + [H]; 458
methyl: CC(=O)Oc1cncc(C)c1; CC(=O)Oc1cn[c]c(C)c1 + [H]; 451
hydroxymethyl: CC(=O)Oc1cncc(CO)c1; CC(=O)Oc1cn[c]c(CO)c1 + [H]; 450
isopropyl: CC(=O)Oc1cncc(C(C)C)c1; CC(=O)Oc1cn[c]c(C(C)C)c1 + [H]; 449
H: CC(=O)Oc1cccnc1 (3-acetoxypyridine); CC(=O)Oc1cc[c]nc1 + [H]; 451
vinyl: C=Cc1cncc(OC(C)=O)c1; C=Cc1[c]ncc(OC(C)=O)c1 + [H]; 451
ethyl: CCc1cncc(OC(C)=O)c1; CCc1[c]ncc(OC(C)=O)c1 + [H]; 451
bromo: CC(=O)Oc1cncc(Br)c1; CC(=O)Oc1cn[c]c(Br)c1 + [H]; 457
nitro: CC(=O)Oc1cncc([N+](=O)[O-])c1; CC(=O)Oc1cn[c]c([N+](=O)[O-])c1 + [H]; 461

trifluoromethyl: C#CCC(C)CC(F)(F)F; C#CCC([CH2])CC(F)(F)F + [H]; 428
benzyl: C#CCC(C)CCc1ccccc1; C#CCC([CH2])CCc1ccccc1 + [H]; 427
H: C#CCC(C)C; C#CCC([CH2])C + [H]; 426
formyl: C#CCC(C)CC=O; C#CCC([CH2])CC=O + [H]; 428
fluoro: C#CCC(C)CF; C#CCC([CH2])CF + [H]; 427
amino: C#CCC(C)CN; C#CCC([CH2])CN + [H]; 427
methylsulfonyl: C#CCC(C)CS(C)(=O)=O; C#CCC([CH2])CS(C)(=O)=O + [H]; 430
bromo: C#CCC(C)CBr; C#CCC([CH2])CBr + [H]; 427
methylthio: C#CCC(C)CSC; C#CCC([CH2])CSC + [H]; 427
hydroxymethyl: C#CCC(C)CCO; C#CCC([CH2])CCO + [H]; 429
dimethylamino: C#CCC(C)CN(C)C; C#CCC([CH2])CN(C)C + [H]; 427
acetyl: C#CCC(C)CC(C)=O; C#CCC([CH2])CC(C)=O + [H]; 429
acetamido: C#CCC(C)CNC(C)=O; C#CCC([CH2])CNC(C)=O + [H]; 427
methoxycarbonyl: C#CCC(C)CC(=O)OC; C#CCC([CH2])CC(=O)OC + [H]; 428
methoxy: C#CCC(C)COC; C#CCC([CH2])COC + [H]; 427
phenyl: C#CCC(C)Cc1ccccc1; C#CCC([CH2])Cc1ccccc1 + [H]; 427
vinyl: C#CCC(C)CC=C; C#CCC([CH2])CC=C + [H]; 427
ethyl: C#CCC(C)CCC; C#CCC([CH2])CCC + [H]; 429
cyano: C#CCC(C)CC#N; C#CCC([CH2])CC#N + [H]; 429
nitro: C#CCC(C)C[N+](=O)[O-]; C#CCC([CH2])C[N+](=O)[O-] + [H]; 429
acetoxy: C#CCC(C)COC(C)=O; C#CCC([CH2])COC(C)=O + [H]; 427
carboxy: C#CCC(C)CC(=O)O; C#CCC([CH2])CC(=O)O + [H]; 428
cyclopropyl: C#CCC(C)CC1CC1; C#CCC([CH2])CC1CC1 + [H]; 427
isopropyl: C#CCC(C)CC(C)C; C#CCC([CH2])CC(C)C + [H]; 427
tert-butyl: C#CCC(C)CC(C)(C)C; C#CCC([CH2])CC(C)(C)C + [H]; 424
methyl: C#CCC(C)CC; C#CCC([CH2])CC + [H]; 427
hydroxy: C#CCC(C)CO; C#CCC([CH2])CO + [H]; 427
carbamoyl: C#CCC(C)CC(N)=O; C#CCC([CH2])CC(N)=O + [H]; 428
mercapto: C#CCC(C)CS; C#CCC([CH2])CS + [H]; 427
aminomethyl: C#CCC(C)CCN; C#CCC([CH2])CCN + [H]; 426
ethynyl: C#CCC(C)CC#C; C#CCC([CH2])CC#C + [H]; 428
chloro: C#CCC(C)CCl; C#CCC([CH2])CCl + [H]; 427